**Isomers (computed, gas phase, 298.15 K)**

**C10H18O3S (±1 kJ/mol)**

| isomer | ΔH relative to the lowest isomer listed (kJ/mol) |
| --- | --- |
| C=C[C@@H](OC(=O)C[S@@](C)=O)C(C)(C)C | 0.0 |
| C=C[C@@H](OC(=O)C[S@](C)=O)C(C)(C)C | 0.1 |

**C6H8O (±1.4 kJ/mol)**

| isomer | ΔH relative to the lowest isomer listed (kJ/mol) |
| --- | --- |
| C=CCC(=O)C=C | 68.2 |
| C=CCC#CCO | 189.4 |
| O=CC1=CCCC1 | 0.0 |
| C#CC[C@@H](O)C=C | 176.2 |
| O=C1C[C@@H]1C1CC1 | 190.1 |
| C=C[C@@H]1C=C(O)C1 | 136.8 |

**C8H14N6O (±3 kJ/mol)**

| isomer | ΔH relative to the lowest isomer listed (kJ/mol) |
| --- | --- |
| CC(=O)N[C@@H](c1nnn[nH]1)N1CCCC1 | 0.0 |
| C1C[C@@H](Nc2nnn[nH]2)[C@@H]2NCO[C@@H]2C1 | 43.1 |

**C7H10O4S (±2 kJ/mol)**

| isomer | ΔH relative to the lowest isomer listed (kJ/mol) |
| --- | --- |
| C=C(C)C(=O)CC(=O)S(C)(=O)=O | 146.3 |
| C#CCC[C@@H](C(=O)O)S(C)(=O)=O | 174.1 |
| CC(=O)CSC(=O)COC(C)=O | 0.0 |
| CC(=O)OCC#CCS(C)(=O)=O | 196.1 |
| C#CCCC(=O)[C@@H](O)S(C)(=O)=O | 242.3 |

**C12H22N2O (±1 kJ/mol)**

| isomer | ΔH relative to the lowest isomer listed (kJ/mol) |
| --- | --- |
| C1CN[C@@H]2[C@@H](C1)CCO[C@@H]1CNCC[C@@H]21 | 0.0 |
| C1CN[C@@H]2[C@@H](C1)CCO[C@H]1CNCC[C@@H]21 | 32.2 |
| C1CN[C@@H]2[C@H](C1)CCO[C@@H]1CNCC[C@@H]21 | 18.5 |
| C1CN[C@@H]2[C@@H](C1)CCO[C@H]1CNCC[C@H]21 | 26.3 |

**C11H8BrN (±2 kJ/mol)**

| isomer | ΔH relative to the lowest isomer listed (kJ/mol) |
| --- | --- |
| Brc1cc(-c2ccccc2)ccn1 | 0.2 |
| Brc1ccc(-c2ccccc2)cn1 | 2.7 |
| Brc1ccnc(-c2ccccc2)c1 | 0.0 |

**C11H20N6O4S (±1.3 kJ/mol)**

| isomer | ΔH relative to the lowest isomer listed (kJ/mol) |
| --- | --- |
| CS[C@@]1(N(C)C)C[C@@H]([C@@H](O)n2cnnn2)[C@@](NO)(C(=O)O)C1 | 13.5 |
| CS[C@@]1(N(C)C)C[C@@H]([C@H](O)n2cnnn2)[C@@](NO)(C(=O)O)C1 | 28.8 |
| CS[C@@]1(N(C)C)C[C@H]([C@@H](O)n2cnnn2)[C@](NO)(C(=O)O)C1 | 17.7 |
| CS[C@@]1(N(C)C)C[C@@H]([C@@H](O)n2cnnn2)[C@](NO)(C(=O)O)C1 | 0.0 |

**C7H6F3NO5 (±3 kJ/mol)**

| isomer | ΔH relative to the lowest isomer listed (kJ/mol) |
| --- | --- |
| CC(=O)O[C@@H]1C(=O)NC(=O)[C@H]1OC(F)(F)F | 54.2 |
| O=C(O)C[C@@H]1C(=O)NC(=O)[C@H]1OC(F)(F)F | 0.0 |